## Conformers, computed (isolated molecules, atoms numbered as in the SMILES, hydrogens last, ±0.4 kJ/mol)

### CO/C=C\[C@H](O)C(C)(C)C

conformer	shape	ΔE (kJ/mol)
1	C1-O2-C3-C4 173°; C3-C4-C5-O6 -131°; C4-C5-O6-H17 52°; C4-C5-C7-C8 -63°	0.0
2	C1-O2-C3-C4 163°; C3-C4-C5-O6 -137°; C4-C5-O6-H17 172°; C4-C5-C7-C8 56°	4.0
3	C1-O2-C3-C4 6°; C3-C4-C5-O6 -125°; C4-C5-O6-H17 44°; C4-C5-C7-C8 -65°	13.3
4	C1-O2-C3-C4 15°; C3-C4-C5-O6 -131°; C4-C5-O6-H17 178°; C4-C5-C7-C8 54°	19.2
5	C1-O2-C3-C4 -155°; C3-C4-C5-O6 37°; C4-C5-O6-H17 171°; C4-C5-C7-C8 -59°	20.2

### C1CC(CO[SiH2]C2CCC2)C1

conformer	shape	ΔE (kJ/mol)
1	C2-C3-C4-O5 -54°; C3-C4-O5-Si6 172°; C4-O5-Si6-C7 178°; O5-Si6-C7-C8 -73°	0.0
2	C2-C3-C4-O5 -53°; C3-C4-O5-Si6 -177°; C4-O5-Si6-C7 -60°; O5-Si6-C7-C8 73°	0.3
3	C2-C3-C4-O5 -69°; C3-C4-O5-Si6 167°; C4-O5-Si6-C7 -177°; O5-Si6-C7-C8 167°	1.2
4	C2-C3-C4-O5 69°; C3-C4-O5-Si6 -180°; C4-O5-Si6-C7 178°; O5-Si6-C7-C8 -173°	1.6
5	C2-C3-C4-O5 -173°; C3-C4-O5-Si6 -179°; C4-O5-Si6-C7 180°; O5-Si6-C7-C8 -70°	1.7

### C=CC/C(=C/C(F)(F)F)C1CC1

conformer	shape	ΔE (kJ/mol)
1	C1-C2-C3-C4 -113°; C2-C3-C4-C5 -114°; C4-C5-C6-F7 -155°; C3-C4-C10-C11 59°	0.0
2	C1-C2-C3-C4 -116°; C2-C3-C4-C5 10°; C4-C5-C6-F7 -155°; C3-C4-C10-C11 134°	1.1
3	C1-C2-C3-C4 -119°; C2-C3-C4-C5 120°; C4-C5-C6-F7 -87°; C3-C4-C10-C11 -131°	1.9
4	C1-C2-C3-C4 -17°; C2-C3-C4-C5 106°; C4-C5-C6-F7 155°; C3-C4-C10-C11 -59°	2.5
5	C1-C2-C3-C4 -125°; C2-C3-C4-C5 -90°; C4-C5-C6-F7 158°; C3-C4-C10-C11 -52°	5.3